Geometry (calculated, gas phase, Å, at the energy minimum):

20
C6H10N2O2
H -2.611 -2.339 -0.849
C 0.979 0.637 -0.478
C -2.477 -2.119 1.275
H 2.208 3.796 -0.647
C 0.375 -0.173 0.557
C 2.794 2.095 -1.381
H -4.139 -2.533 0.054
H -3.425 -0.921 -0.222
C 2.161 1.250 -0.326
H 2.172 2.101 -2.280
H 2.700 1.163 0.612
H -0.765 -1.568 2.241
N -0.761 -0.734 0.349
H 0.424 0.723 -1.405
C -3.216 -1.970 -0.023
O 3.046 3.416 -0.920
H 0.906 -0.290 1.505
N -1.265 -1.473 1.366
O -2.880 -2.760 2.223
H 3.772 1.698 -1.652

Structure: CC(=O)N/N=C/C=C/CO

20
C6H10N2O2
C 2.846 -2.253 -1.596
H -2.474 2.479 2.487
H 3.214 -3.205 -1.963
H -4.055 0.965 1.719
N 0.793 -1.348 -0.621
H 3.467 -1.892 -0.780
H -0.158 -1.490 -0.310
H -3.066 2.891 0.877
C -1.139 2.016 0.912
C 1.433 -2.455 -1.128
H 1.317 1.782 -0.043
C -2.524 2.130 1.450
C 0.757 0.855 -0.067
H 2.880 -1.502 -2.382
C -0.606 0.885 0.437
O 0.845 -3.516 -1.173
H -1.221 -0.004 0.441
H -0.552 2.928 0.925
N 1.412 -0.143 -0.550
O -3.169 0.875 1.366

Structure: CC(=O)N/N=C\C=C\CO

21
C6H11NO2S
H -2.573 0.507 0.295
H 2.738 -0.003 0.081
N -0.566 0.088 0.681
H 0.925 -0.487 2.013
H -0.151 0.806 2.587
H 1.432 0.769 -0.885
C 0.364 0.400 1.717
H 2.965 1.632 -0.593
C -1.107 -1.356 -1.189
O 0.802 2.879 0.853
O -1.348 -3.034 -2.842
H -1.422 1.522 -0.603
C -0.388 -1.010 -0.095
C -0.784 -2.600 -1.857
C 2.243 0.933 -0.178
C -1.619 1.033 0.351
H 0.052 -3.166 -1.399
H -1.908 -0.751 -1.589
H 0.411 -1.668 0.230
S 1.592 1.707 1.302
H -1.659 1.799 1.118

Structure: CN(/C=C/C=O)C[S@@](C)=O